Conformers, calculated (gas phase, atoms numbered as in the SMILES, hydrogens last, machine-learned potential, ±0.004 eV)

Cc1ccc(CC(=O)/C=C(\O)[C@H]2CO2)cc1:

conformer,shape,energy above the lowest (eV)
1,C4-C5-C6-C7 -111°; C5-C6-C7-O8 -112°; C6-C7-C9-C10 -178°; C9-C10-O11-H25 0°; C9-C10-C12-C13 -63°; hydrogen bond O11-H···O8 1.66 Å,0.000
2,C4-C5-C6-C7 -107°; C5-C6-C7-O8 -104°; C6-C7-C9-C10 -177°; C9-C10-O11-H25 0°; C9-C10-C12-C13 -62°; hydrogen bond O11-H···O8 1.66 Å,0.001
3,C4-C5-C6-C7 -103°; C5-C6-C7-O8 -105°; C6-C7-C9-C10 -177°; C9-C10-O11-H25 0°; C9-C10-C12-C13 -62°; hydrogen bond O11-H···O8 1.66 Å,0.002
4,C4-C5-C6-C7 -107°; C5-C6-C7-O8 -99°; C6-C7-C9-C10 -177°; C9-C10-O11-H25 0°; C9-C10-C12-C13 -61°; hydrogen bond O11-H···O8 1.66 Å,0.003
5,C4-C5-C6-C7 67°; C5-C6-C7-O8 -123°; C6-C7-C9-C10 -178°; C9-C10-O11-H25 0°; C9-C10-C12-C13 -61°; hydrogen bond O11-H···O8 1.66 Å,0.004

Cc1ccc(CC(=O)/C=C(/O)CC#N)cc1:

conformer,shape,energy above the lowest (eV)
1,C4-C5-C6-C7 -112°; C5-C6-C7-O8 -110°; C6-C7-C9-C10 -179°; C9-C10-O11-H25 -180°; C9-C10-C12-C13 179°,0.000
2,C4-C5-C6-C7 112°; C5-C6-C7-O8 112°; C6-C7-C9-C10 180°; C9-C10-O11-H25 -180°; C9-C10-C12-C13 180°,0.000
3,C4-C5-C6-C7 -115°; C5-C6-C7-O8 -116°; C6-C7-C9-C10 178°; C9-C10-O11-H25 178°; C9-C10-C12-C13 -176°,0.001
4,C4-C5-C6-C7 -61°; C5-C6-C7-O8 116°; C6-C7-C9-C10 176°; C9-C10-O11-H25 4°; C9-C10-C12-C13 -115°,0.030

Cc1ccc(CC(=O)/C=C(\O)CC#N)cc1:

conformer,shape,energy above the lowest (eV)
1,C4-C5-C6-C7 -105°; C5-C6-C7-O8 -112°; C6-C7-C9-C10 -179°; C9-C10-O11-H25 0°; C9-C10-C12-C13 1°; hydrogen bond O11-H···O8 1.65 Å,0.000
2,C4-C5-C6-C7 -103°; C5-C6-C7-O8 -112°; C6-C7-C9-C10 -179°; C9-C10-O11-H25 0°; C9-C10-C12-C13 1°; hydrogen bond O11-H···O8 1.65 Å,0.000
3,C4-C5-C6-C7 -105°; C5-C6-C7-O8 -112°; C6-C7-C9-C10 -179°; C9-C10-O11-H25 0°; C9-C10-C12-C13 0°; hydrogen bond O11-H···O8 1.65 Å,0.001
4,C4-C5-C6-C7 68°; C5-C6-C7-O8 -115°; C6-C7-C9-C10 -179°; C9-C10-O11-H25 0°; C9-C10-C12-C13 1°; hydrogen bond O11-H···O8 1.65 Å,0.002
5,C4-C5-C6-C7 -106°; C5-C6-C7-O8 -16°; C6-C7-C9-C10 178°; C9-C10-O11-H25 0°; C9-C10-C12-C13 1°; hydrogen bond O11-H···O8 1.65 Å,0.057